Enthalpies of homolysis, computed (gas phase, 298.15 K, ±1.7 kJ/mol)

**O=[N+]([O-])c1ccc(CS)cc1**

| bond | radicals formed | enthalpy of homolysis (kJ/mol) |
| --- | --- | --- |
| C-C | O=[N+]([O-])c1cc[c]cc1 + [CH2]S | 405.7 |
| C-S | [CH2]c1ccc([N+](=O)[O-])cc1 + [SH] (sulfanyl radical) | 256.8 |
| C-H | O=[N+]([O-])c1[c]cc(CS)cc1 + [H] (hydrogen atom) | 483.6 |
| C-H | O=[N+]([O-])c1c[c]c(CS)cc1 + [H] (hydrogen atom) | 475.0 |
| C-H | O=[N+]([O-])c1ccc([CH]S)cc1 + [H] (hydrogen atom) | 345.8 |
| S-H | O=[N+]([O-])c1ccc(C[S])cc1 + [H] (hydrogen atom) | 366.9 |
| C-N | O=[N+][O-] + SCc1cc[c]cc1 | 308.9 |

**OB(O)CS**

| bond | radicals formed | enthalpy of homolysis (kJ/mol) |
| --- | --- | --- |
| B-O | [OH] (hydroxyl radical) + O[B]CS | 624.7 |
| C-B | O[B]O + [CH2]S | 414.1 |
| C-S | [CH2]B(O)O + [SH] (sulfanyl radical) | 301.0 |
| O-H | [O]B(O)CS + [H] (hydrogen atom) | 479.9 |
| C-H | OB(O)[CH]S + [H] (hydrogen atom) | 362.7 |
| S-H | OB(O)C[S] + [H] (hydrogen atom) | 361.4 |

**SCC1CCC1**

| bond | radicals formed | enthalpy of homolysis (kJ/mol) |
| --- | --- | --- |
| C-S | [SH] (sulfanyl radical) + [CH2]C1CCC1 | 311.6 |
| C-C | [CH2]S + [CH]1CCC1 | 355.3 |
| S-H | [S]CC1CCC1 + [H] (hydrogen atom) | 365.2 |
| C-H | S[CH]C1CCC1 + [H] (hydrogen atom) | 391.8 |
| C-H | SC[C]1CCC1 + [H] (hydrogen atom) | 407.1 |
| C-H | SCC1[CH]CC1 + [H] (hydrogen atom) | 420.6 |
| C-H | SCC1C[CH]C1 + [H] (hydrogen atom) | 418.9 |

**SCC1CO1**

| bond | radicals formed | enthalpy of homolysis (kJ/mol) |
| --- | --- | --- |
| C-S | [SH] (sulfanyl radical) + [CH2]C1CO1 | 304.3 |
| C-C | [CH2]S + [CH]1CO1 | 377.5 |
| S-H | [S]CC1CO1 + [H] (hydrogen atom) | 367.3 |
| C-H | S[CH]C1CO1 + [H] (hydrogen atom) | 381.6 |
| C-H | SC[C]1CO1 + [H] (hydrogen atom) | 424.1 |
| C-H | SCC1[CH]O1 + [H] (hydrogen atom) | 434.3 |